# Conformers, calculated (gas phase, atoms numbered as in the SMILES, hydrogens last, ±0.4 kJ/mol)

## CN(C)[C@@H]1C(=O)N[C@@H]1c1cccs1

conformer: shape | ΔE (kJ/mol)
1: C1-N2-C4-C5 175°; N7-C8-C9-C10 126° | 0.00
2: C1-N2-C4-C5 174°; N7-C8-C9-C10 -45° | 2.10
3: C1-N2-C4-C5 49°; N7-C8-C9-C10 173° | 9.28

## CN(C)[C@@H]1C(=O)N[C@@H]1c1ccncc1

1: C1-N2-C4-C5 -64°; N7-C8-C9-C10 139° | 0.00
2: C1-N2-C4-C5 31°; N7-C8-C9-C10 -168° | 4.26